Calculated enthalpies of homolysis (isolated molecules, 298.15 K, some bonds left out, machine-learned potential, ±0.5 kcal/mol)

CP(C)(=O)c1cccc(C(=O)O)c1:

bond: radicals formed, enthalpy of homolysis (kcal/mol)
C-P: methyl radical ([CH3]) + C[P](=O)c1cccc(C(=O)O)c1, 85.7
C-P: C[P](C)=O + O=C(O)c1c[c]ccc1, 97.6
C-H: [CH2]P(C)(=O)c1cccc(C(=O)O)c1 + hydrogen atom ([H]), 103.1
C-C: CP(C)(=O)c1c[c]ccc1 + O=[C]O, 107.0
C-O: CP(C)(=O)c1cccc([C]=O)c1 + hydroxyl radical ([OH]), 109.9
O-H: CP(C)(=O)c1cccc(C([O])=O)c1 + hydrogen atom ([H]), 110.0
C-H: CP(C)(=O)c1[c]ccc(C(=O)O)c1 + hydrogen atom ([H]), 112.4
C-H: CP(C)(=O)c1[c]c(C(=O)O)ccc1 + hydrogen atom ([H]), 112.7
C-H: CP(C)(=O)c1c[c]cc(C(=O)O)c1 + hydrogen atom ([H]), 113.1
C-H: CP(C)(=O)c1cc[c]c(C(=O)O)c1 + hydrogen atom ([H]), 114.0

NC(=O)NBr:

Br-N: [NH]C(N)=O + bromine atom ([Br]), 52.6
C-N: N[C]=O + [NH]Br, 82.4
N-H: NC(=O)[N]Br + hydrogen atom ([H]), 95.4
N-H: [NH]C(=O)NBr + hydrogen atom ([H]), 110.9

CSc1cocc1CO:

C-S: methyl radical ([CH3]) + OCc1cocc1[S], 64.2
C-O: [CH2]c1cocc1SC + hydroxyl radical ([OH]), 82.7
C-H: CSc1cocc1[CH]O + hydrogen atom ([H]), 86.5
C-S: C[S] + OCc1[c]coc1, 94.2
C-H: [CH2]Sc1cocc1CO + hydrogen atom ([H]), 96.1
O-H: CSc1cocc1C[O] + hydrogen atom ([H]), 105.9
C-C: CSc1[c]coc1 + [CH2]O, 108.3
C-H: CSc1co[c]c1CO + hydrogen atom ([H]), 118.9
C-H: CSc1[c]occ1CO + hydrogen atom ([H]), 120.5

CC(C)c1coc([N+](=O)[O-])n1:

C-N: CC(C)c1co[c]n1 + O=[N+][O-], 68.7
C-C: methyl radical ([CH3]) + C[CH]c1coc([N+](=O)[O-])n1, 78.7
C-H: C[C](C)c1coc([N+](=O)[O-])n1 + hydrogen atom ([H]), 86.8
C-H: [CH2]C(C)c1coc([N+](=O)[O-])n1 + hydrogen atom ([H]), 103.0
C-C: isopropyl radical (C[CH]C) + O=[N+]([O-])c1n[c]co1, 111.4
C-H: CC(C)c1[c]oc([N+](=O)[O-])n1 + hydrogen atom ([H]), 122.1